**Conformers of COC(=O)[C@H]1N[C@@H]2CCCC[C@H]2O1 (calculated, isolated molecules, atoms numbered as in the SMILES, hydrogens last, from a machine-learned potential, ±0.4 kJ/mol)**

conformer: shape, ΔE (kJ/mol)
1: C1-O2-C3-O4 3°; O2-C3-C5-N6 103°; N6 on C7 equatorial; O13 on C12 equatorial, 0.0
2: C1-O2-C3-O4 -2°; O2-C3-C5-N6 174°; N6 on C7 equatorial; O13 on C12 equatorial, 0.8
3: C1-O2-C3-O4 -1°; O2-C3-C5-N6 -67°; N6 on C7 equatorial; O13 on C12 equatorial, 1.8
4: C1-O2-C3-O4 0°; O2-C3-C5-N6 89°; N6 on C7 equatorial; O13 on C12 equatorial, 8.5
5: C1-O2-C3-O4 1°; O2-C3-C5-N6 85°; N6 on C7 equatorial; O13 on C12 equatorial, 8.7